# Conformers, computed (isolated molecules, atoms numbered as in the SMILES, hydrogens last, ±0.4 kJ/mol)

## CC#C/C=N\Cc1ccc(C)cc1

| conformer | shape | energy above the lowest (kJ/mol) |
| --- | --- | --- |
| 1 | C4-N5-C6-C7 -102°; N5-C6-C7-C8 -73° | 0.0 |
| 2 | C4-N5-C6-C7 -106°; N5-C6-C7-C8 -67° | 0.1 |
| 3 | C4-N5-C6-C7 -169°; N5-C6-C7-C8 -20° | 2.2 |
| 4 | C4-N5-C6-C7 180°; N5-C6-C7-C8 -89° | 5.4 |

## CC#CC/N=C/CCl

| conformer | shape | energy above the lowest (kJ/mol) |
| --- | --- | --- |
| 1 | C3-C4-N5-C6 116°; N5-C6-C7-Cl8 -125° | 0.0 |
| 2 | C3-C4-N5-C6 117°; N5-C6-C7-Cl8 -127° | 0.0 |
| 3 | C3-C4-N5-C6 -118°; N5-C6-C7-Cl8 -126° | 0.6 |
| 4 | C3-C4-N5-C6 -118°; N5-C6-C7-Cl8 -125° | 0.7 |

## CC#CC/N=C\Cl

| conformer | shape | energy above the lowest (kJ/mol) |
| --- | --- | --- |
| 1 | C3-C4-N5-C6 -85° | 0.0 |
| 2 | C3-C4-N5-C6 -179° | 0.7 |

## CC#CC/N=C/O

| conformer | shape | energy above the lowest (kJ/mol) |
| --- | --- | --- |
| 1 | C3-C4-N5-C6 -115°; N5-C6-O7-H14 -1° | 0.0 |
| 2 | C3-C4-N5-C6 -114°; N5-C6-O7-H14 -1° | 0.0 |
| 3 | C3-C4-N5-C6 179°; N5-C6-O7-H14 0° | 9.4 |
| 4 | C3-C4-N5-C6 114°; N5-C6-O7-H14 179° | 21.6 |
| 5 | C3-C4-N5-C6 -179°; N5-C6-O7-H14 179° | 32.0 |

## CC#CC/N=C\O

| conformer | shape | energy above the lowest (kJ/mol) |
| --- | --- | --- |
| 1 | C3-C4-N5-C6 -48°; N5-C6-O7-H14 14° | 0.0 |
| 2 | C3-C4-N5-C6 -180°; N5-C6-O7-H14 -180° | 13.7 |
| 3 | C3-C4-N5-C6 -180°; N5-C6-O7-H14 -1° | 14.4 |

## CC#CC/N=C\S

| conformer | shape | energy above the lowest (kJ/mol) |
| --- | --- | --- |
| 1 | C3-C4-N5-C6 -71°; N5-C6-S7-H14 17° | 0.0 |
| 2 | C3-C4-N5-C6 -71°; N5-C6-S7-H14 17° | 0.1 |
| 3 | C3-C4-N5-C6 73°; N5-C6-S7-H14 167° | 1.0 |
| 4 | C3-C4-N5-C6 -180°; N5-C6-S7-H14 -180° | 2.9 |
| 5 | C3-C4-N5-C6 -179°; N5-C6-S7-H14 0° | 6.8 |